Computed positions (Å), a relaxed molecule. Atoms in the order of the SMILES, hydrogens last

O=[N+]([O-])COCOCCCO

22
O=[N+]([O-])COCOCCCO
O 1.220 -2.982 -0.390
N 1.203 -2.367 0.660
O 0.772 -2.777 1.725
C 1.739 -0.939 0.690
O 2.287 -0.549 -0.501
C 1.378 -0.220 -1.542
O 0.435 0.722 -1.141
C -0.885 0.206 -0.991
C -1.741 1.286 -0.369
C -1.186 1.770 0.961
O -0.947 0.703 1.873
H 2.516 -0.958 1.446
H 0.893 -0.341 1.026
H 0.892 -1.127 -1.904
H 2.010 0.215 -2.309
H -1.282 -0.084 -1.966
H -0.875 -0.681 -0.352
H -2.751 0.889 -0.235
H -1.813 2.136 -1.049
H -0.219 2.238 0.804
H -1.856 2.511 1.402
H -1.788 0.347 2.162

Double bond: O1=N2